## Conformers (computed, isolated molecules, atoms numbered as in the SMILES, hydrogens last, from a machine-learned potential, ±0.1 kcal/mol)

### CC(=O)OC[C@@](N)(O)Cc1ccccc1

conformer,shape,ΔE (kcal/mol)
1,C1-C2-O4-C5 177°; C2-O4-C5-C6 90°; O4-C5-C6-N7 -176°; C5-C6-N7-H21 -175°; C5-C6-O8-H23 -35°; hydrogen bond O8-H···O3 2.07 Å,0.00
2,C1-C2-O4-C5 177°; C2-O4-C5-C6 -139°; O4-C5-C6-N7 -162°; C5-C6-N7-H21 -174°; C5-C6-O8-H23 47°,0.13
3,C1-C2-O4-C5 175°; C2-O4-C5-C6 -97°; O4-C5-C6-N7 62°; C5-C6-N7-H21 53°; C5-C6-O8-H23 73°,0.30
4,C1-C2-O4-C5 179°; C2-O4-C5-C6 -180°; O4-C5-C6-N7 -64°; C5-C6-N7-H21 57°; C5-C6-O8-H23 -57°,0.59
5,C1-C2-O4-C5 -179°; C2-O4-C5-C6 176°; O4-C5-C6-N7 178°; C5-C6-N7-H21 -174°; C5-C6-O8-H23 176°,1.42

### CC(=O)OC[C@@](N)(O)F

conformer,shape,ΔE (kcal/mol)
1,C1-C2-O4-C5 176°; C2-O4-C5-C6 71°; O4-C5-C6-N7 153°; C5-C6-N7-H15 161°; C5-C6-O8-H17 36°; hydrogen bond O8-H···O3 1.81 Å,0.00
2,C1-C2-O4-C5 -176°; C2-O4-C5-C6 -95°; O4-C5-C6-N7 55°; C5-C6-N7-H15 -80°; C5-C6-O8-H17 -164°,1.62
3,C1-C2-O4-C5 180°; C2-O4-C5-C6 -178°; O4-C5-C6-N7 -175°; C5-C6-N7-H15 168°; C5-C6-O8-H17 52°,1.72
4,C1-C2-O4-C5 180°; C2-O4-C5-C6 94°; O4-C5-C6-N7 -58°; C5-C6-N7-H15 -168°; C5-C6-O8-H17 -87°,1.77

### CC(=O)OCC(N)(O)O

conformer,shape,ΔE (kcal/mol)
1,C1-C2-O4-C5 177°; C2-O4-C5-C6 90°; O4-C5-C6-N7 63°; C5-C6-N7-H15 -71°; C5-C6-O8-H17 -173°; hydrogen bond O9-H···O3 2.10 Å,0.00
2,C1-C2-O4-C5 -178°; C2-O4-C5-C6 -68°; O4-C5-C6-N7 -156°; C5-C6-N7-H15 88°; C5-C6-O8-H17 -39°; hydrogen bond O8-H···O3 1.81 Å,0.35
3,C1-C2-O4-C5 176°; C2-O4-C5-C6 94°; O4-C5-C6-N7 -67°; C5-C6-N7-H15 -14°; C5-C6-O8-H17 149°; hydrogen bond N7-H···O3 2.24 Å,1.28
4,C1-C2-O4-C5 177°; C2-O4-C5-C6 96°; O4-C5-C6-N7 -56°; C5-C6-N7-H15 -48°; C5-C6-O8-H17 -172°,1.37
5,C1-C2-O4-C5 175°; C2-O4-C5-C6 87°; O4-C5-C6-N7 62°; C5-C6-N7-H15 87°; C5-C6-O8-H17 165°; hydrogen bond O9-H···O3 1.97 Å,1.38